## Reaction enthalpies from bond strengths, computed (isolated molecules, 298.15 K, bond dissociation enthalpies in kJ/mol, machine-learned potential, ±2 kJ/mol)

COCc1ccno1 + ClCl → Cl + COCc1oncc1Cl
Broken: H-C in COCc1ccno1 511, Cl-Cl in ClCl 242
Formed: H-Cl in Cl 431, C-Cl in COCc1oncc1Cl 425
ΔH = 753 - 856 = -103 kJ/mol